# Conformers (computed, gas phase, atoms numbered as in the SMILES, hydrogens last, from a machine-learned potential, ±0.1 kcal/mol)

## C[C@@H]([C@@H]1CCCC[C@@H](C(N)=O)C1)[C@H]1CC[C@H]2C[C@H](NN)CC[C@@H]2C1

| conformer | shape | ΔE (kcal/mol) |
| --- | --- | --- |
| 1 | C1-C2-C3-C4 -57°; C7-C8-C9-N10 -142°; C8-C9-N10-H39 176°; C1-C2-C13-C14 -69°; C17-C18-N19-N20 162° | 0.00 |
| 2 | C1-C2-C3-C4 -57°; C7-C8-C9-N10 -143°; C8-C9-N10-H39 176°; C1-C2-C13-C14 -69°; C17-C18-N19-N20 68° | 0.24 |
| 3 | C1-C2-C3-C4 -62°; C7-C8-C9-N10 -100°; C8-C9-N10-H39 -1°; C1-C2-C13-C14 -66°; C17-C18-N19-N20 163° | 0.65 |
| 4 | C1-C2-C3-C4 39°; C7-C8-C9-N10 17°; C8-C9-N10-H39 -12°; C1-C2-C13-C14 158°; C17-C18-N19-N20 72° | 1.03 |
| 5 | C1-C2-C3-C4 -54°; C7-C8-C9-N10 -27°; C8-C9-N10-H39 10°; C1-C2-C13-C14 -54°; C17-C18-N19-N20 74° | 2.09 |

## C[C@@H]([C@@H]1CCCC[C@H](C(N)=O)C1)[C@@H]1CC[C@H]2C[C@H](NN)CC[C@H]2C1

| conformer | shape | ΔE (kcal/mol) |
| --- | --- | --- |
| 1 | C1-C2-C3-C4 -61°; C7-C8-C9-N10 -87°; C8-C9-N10-H39 -15°; C1-C2-C13-C14 57°; C17-C18-N19-N20 167°; C2 on C13 equatorial; C17 on C16 equatorial; C22 on C23 axial; C15 on C16 axial; N19 on C18 equatorial; C24 on C23 equatorial | 0.00 |
| 2 | C1-C2-C3-C4 -178°; C7-C8-C9-N10 132°; C8-C9-N10-H39 176°; C1-C2-C13-C14 73°; C17-C18-N19-N20 61°; C2 on C13 equatorial; C17 on C16 equatorial; C22 on C23 axial; C15 on C16 axial; N19 on C18 equatorial; C24 on C23 equatorial | 0.82 |
| 3 | C1-C2-C3-C4 36°; C7-C8-C9-N10 93°; C8-C9-N10-H39 -2°; C1-C2-C13-C14 -76°; C17-C18-N19-N20 168°; C2 on C13 equatorial; C17 on C16 equatorial; C22 on C23 axial; C15 on C16 axial; N19 on C18 equatorial; C24 on C23 equatorial | 1.02 |
| 4 | C1-C2-C3-C4 -176°; C7-C8-C9-N10 -92°; C8-C9-N10-H39 -4°; C1-C2-C13-C14 61°; C17-C18-N19-N20 167°; C2 on C13 equatorial; C17 on C16 equatorial; C22 on C23 axial; C15 on C16 axial; N19 on C18 equatorial; C24 on C23 equatorial | 1.41 |
| 5 | C1-C2-C3-C4 -178°; C7-C8-C9-N10 85°; C8-C9-N10-H39 -4°; C1-C2-C13-C14 59°; C17-C18-N19-N20 -68°; C2 on C13 equatorial; C17 on C16 equatorial; C22 on C23 axial; C15 on C16 axial; N19 on C18 equatorial; C24 on C23 equatorial | 1.82 |

## C[C@@H](C1CCCCC1)[C@@](O)(CO[C@@H](S)CO)[C@@]1(Cl)CC[C@@H]1Cl

| conformer | shape | ΔE (kcal/mol) |
| --- | --- | --- |
| 1 | C1-C2-C3-C4 75°; C1-C2-C9-O10 -152°; C2-C9-O10-H38 -67°; C2-C9-C11-O12 -165°; C9-C11-O12-C13 102°; C2 on C3 equatorial; hydrogen bond O16-H···O10 2.11 Å | 0.00 |
| 2 | C1-C2-C3-C4 -75°; C1-C2-C9-O10 -64°; C2-C9-O10-H38 -85°; C2-C9-C11-O12 58°; C9-C11-O12-C13 -169°; C2 on C3 equatorial | 1.24 |
| 3 | C1-C2-C3-C4 76°; C1-C2-C9-O10 -152°; C2-C9-O10-H38 -166°; C2-C9-C11-O12 80°; C9-C11-O12-C13 179°; C2 on C3 equatorial | 2.01 |
| 4 | C1-C2-C3-C4 -61°; C1-C2-C9-O10 -151°; C2-C9-O10-H38 -165°; C2-C9-C11-O12 81°; C9-C11-O12-C13 -177°; C2 on C3 equatorial | 2.14 |
| 5 | C1-C2-C3-C4 31°; C1-C2-C9-O10 177°; C2-C9-O10-H38 -172°; C2-C9-C11-O12 -175°; C9-C11-O12-C13 -179°; C2 on C3 equatorial | 2.64 |

## C[C@@H](C1CCCCC1)[C@@](O)(CO[C@@H](S)CO)[C@]1(Cl)CC[C@@H]1Cl

| conformer | shape | ΔE (kcal/mol) |
| --- | --- | --- |
| 1 | C1-C2-C3-C4 -166°; C1-C2-C9-O10 -50°; C2-C9-O10-H38 -60°; C2-C9-C11-O12 -140°; C9-C11-O12-C13 85°; C2 on C3 equatorial | 0.00 |
| 2 | C1-C2-C3-C4 -46°; C1-C2-C9-O10 164°; C2-C9-O10-H38 137°; C2-C9-C11-O12 -94°; C9-C11-O12-C13 175°; C2 on C3 equatorial | 0.58 |
| 3 | C1-C2-C3-C4 -50°; C1-C2-C9-O10 157°; C2-C9-O10-H38 -174°; C2-C9-C11-O12 56°; C9-C11-O12-C13 -162° | 1.11 |
| 4 | C1-C2-C3-C4 -57°; C1-C2-C9-O10 -158°; C2-C9-O10-H38 167°; C2-C9-C11-O12 -147°; C9-C11-O12-C13 173°; C2 on C3 equatorial | 1.23 |
| 5 | C1-C2-C3-C4 42°; C1-C2-C9-O10 -81°; C2-C9-O10-H38 -173°; C2-C9-C11-O12 166°; C9-C11-O12-C13 172° | 2.08 |

## C[C@@H](C1CCCCC1)[C@@]1(NC(=O)c2ccccc2)CN1

| conformer | shape | ΔE (kcal/mol) |
| --- | --- | --- |
| 1 | C1-C2-C3-C4 -173°; C1-C2-C9-N10 -62°; C2-C9-N10-C11 95°; C9-N10-C11-O12 -7°; N10-C11-C13-C14 25°; C2 on C3 equatorial | 0.00 |
| 2 | C1-C2-C3-C4 53°; C1-C2-C9-N10 -56°; C2-C9-N10-C11 -169°; C9-N10-C11-O12 0°; N10-C11-C13-C14 158°; C2 on C3 equatorial; hydrogen bond N20-H···O12 2.12 Å | 0.74 |
| 3 | C1-C2-C3-C4 53°; C1-C2-C9-N10 74°; C2-C9-N10-C11 76°; C9-N10-C11-O12 9°; N10-C11-C13-C14 158°; C2 on C3 equatorial | 1.50 |
| 4 | C1-C2-C3-C4 -149°; C1-C2-C9-N10 179°; C2-C9-N10-C11 -68°; C9-N10-C11-O12 -8°; N10-C11-C13-C14 161°; C2 on C3 equatorial | 1.91 |
| 5 | C1-C2-C3-C4 -59°; C1-C2-C9-N10 141°; C2-C9-N10-C11 123°; C9-N10-C11-O12 -10°; N10-C11-C13-C14 -158°; C2 on C3 equatorial | 3.47 |

## C[C@@H](C1CCCCC1)[C@]1(NC(=O)c2ccccc2)CN1

| conformer | shape | ΔE (kcal/mol) |
| --- | --- | --- |
| 1 | C1-C2-C3-C4 -62°; C1-C2-C9-N10 -70°; C2-C9-N10-C11 95°; C9-N10-C11-O12 6°; N10-C11-C13-C14 -24°; C2 on C3 equatorial | 0.00 |
| 2 | C1-C2-C3-C4 65°; C1-C2-C9-N10 -59°; C2-C9-N10-C11 169°; C9-N10-C11-O12 2°; N10-C11-C13-C14 18°; C2 on C3 equatorial; hydrogen bond N20-H···O12 2.16 Å | 0.94 |
| 3 | C1-C2-C3-C4 48°; C1-C2-C9-N10 168°; C2-C9-N10-C11 165°; C9-N10-C11-O12 2°; N10-C11-C13-C14 -157°; C2 on C3 equatorial; hydrogen bond N20-H···O12 2.09 Å | 1.08 |
| 4 | C1-C2-C3-C4 177°; C1-C2-C9-N10 -69°; C2-C9-N10-C11 91°; C9-N10-C11-O12 7°; N10-C11-C13-C14 157°; C2 on C3 equatorial | 1.85 |